Conformers (computed, isolated molecules, atoms numbered as in the SMILES, hydrogens last, ±0.1 kcal/mol)

**C=C[C@H](CCO)O/C=C/CC(=O)O**

conformer: shape, ΔE (kcal/mol)
1: C1-C2-C3-C4 -112°; C2-C3-C4-C5 -178°; C3-C4-C5-O6 77°; C4-C5-O6-H22 -48°; C2-C3-O7-C8 -74°, 0.00
2: C1-C2-C3-C4 -107°; C2-C3-C4-C5 -178°; C3-C4-C5-O6 78°; C4-C5-O6-H22 -49°; C2-C3-O7-C8 -74°, 0.34
3: C1-C2-C3-C4 -117°; C2-C3-C4-C5 -178°; C3-C4-C5-O6 77°; C4-C5-O6-H22 -51°; C2-C3-O7-C8 -68°, 0.69
4: C1-C2-C3-C4 -119°; C2-C3-C4-C5 -178°; C3-C4-C5-O6 76°; C4-C5-O6-H22 -49°; C2-C3-O7-C8 -70°, 1.39
5: C1-C2-C3-C4 -11°; C2-C3-C4-C5 178°; C3-C4-C5-O6 -64°; C4-C5-O6-H22 173°; C2-C3-O7-C8 -78°, 1.54

**C=C[C@H](CCO)O/C=C\CC(=O)O**

1: C1-C2-C3-C4 -117°; C2-C3-C4-C5 -64°; C3-C4-C5-O6 -79°; C4-C5-O6-H22 87°; C2-C3-O7-C8 -74°; hydrogen bond O6-H···O12 1.95 Å; hydrogen bond O13-H···O6 1.98 Å, 0.00
2: C1-C2-C3-C4 -117°; C2-C3-C4-C5 -179°; C3-C4-C5-O6 76°; C4-C5-O6-H22 -50°; C2-C3-O7-C8 -66°, 0.71
3: C1-C2-C3-C4 -115°; C2-C3-C4-C5 64°; C3-C4-C5-O6 60°; C4-C5-O6-H22 179°; C2-C3-O7-C8 -69°, 1.75
4: C1-C2-C3-C4 126°; C2-C3-C4-C5 -58°; C3-C4-C5-O6 -66°; C4-C5-O6-H22 50°; C2-C3-O7-C8 -158°, 1.79
5: C1-C2-C3-C4 -112°; C2-C3-C4-C5 -59°; C3-C4-C5-O6 -69°; C4-C5-O6-H22 42°; C2-C3-O7-C8 -66°, 2.04

**C=C[C@H](CCO)O/C=C/CC(C)=O**

1: C1-C2-C3-C4 -110°; C2-C3-C4-C5 -170°; C3-C4-C5-O6 -56°; C4-C5-O6-H22 143°; C2-C3-O7-C8 -139°; hydrogen bond O6-H···O13 1.98 Å, 0.00
2: C1-C2-C3-C4 -11°; C2-C3-C4-C5 -171°; C3-C4-C5-O6 -57°; C4-C5-O6-H22 144°; C2-C3-O7-C8 -137°; hydrogen bond O6-H···O13 1.98 Å, 0.58
3: C1-C2-C3-C4 -111°; C2-C3-C4-C5 -178°; C3-C4-C5-O6 77°; C4-C5-O6-H22 -48°; C2-C3-O7-C8 -73°, 1.18
4: C1-C2-C3-C4 -108°; C2-C3-C4-C5 175°; C3-C4-C5-O6 -61°; C4-C5-O6-H22 -69°; C2-C3-O7-C8 -78°, 1.94
5: C1-C2-C3-C4 125°; C2-C3-C4-C5 -65°; C3-C4-C5-O6 72°; C4-C5-O6-H22 -67°; C2-C3-O7-C8 -160°, 2.08